## Reaction energies (computed, isolated molecules, 298.15 K, ±4 kJ/mol)

reaction	type	ΔH (kJ/mol)
CC(C)(C)c1ccnc(C#N)n1 + nitric acid (O[N+](=O)[O-]) = CC(C)(C)c1cc([N+](=O)[O-])nc(C#N)n1 + water (O)	nitration of the aromatic ring with nitric acid	-103.9
CC(C)(C)c1ccnc(C#N)n1 + nitric acid (O[N+](=O)[O-]) = CC(C)(C)c1nc(C#N)ncc1[N+](=O)[O-] + water (O)	nitration of the aromatic ring with nitric acid	-77.6